Proton affinities, calculated (gas phase, 298.15 K, from a machine-learned potential, ±0.02 eV):

CC(=O)CC(Br)CCC1CC1

ion formed: atom; proton affinity (eV)
- CC(=[OH+])CC(Br)CCC1CC1: O; 8.763

CC(=O)CC(Br)CCC1CO1

- CC(=[OH+])CC(Br)CCC1CO1: O; 9.101
- CC(=O)CC(Br)CCC1C[OH+]1: O; 9.062

CC(=O)CCC(C)Br

- CC(=[OH+])CCC(C)Br: O; 8.757

CC(=O)CCCC(Br)C(F)(F)F

- CC(=[OH+])CCCC(Br)C(F)(F)F: O; 8.425

CC(=O)NCCC(Br)c1ccncc1

- CC(=O)NCCC(Br)c1cc[nH+]cc1: N; 10.028
- CC(=[OH+])NCCC(Br)c1ccncc1: O; 9.318

CC(Br)CCC(=O)O

- CC(Br)CCC(O)=[OH+]: O; 8.581